Computed bond lengths and angles (isolated molecules, atoms numbered as in the SMILES, hydrogens last)

C=C(C)CC[C@H](Cl)CF:

bond: length (Å)
C1=C2: 1.335
C2-C3: 1.501
C2-C4: 1.505
C4-C5: 1.530
C5-C6: 1.514
C6-Cl7: 1.794
C6-C8: 1.513
C8-F9: 1.388

angle: value (degrees)
C1-C2-C3: 122.0
C1-C2-C4: 121.3
C3-C2-C4: 116.7
C2-C4-C5: 113.1
C4-C5-C6: 113.4
C5-C6-Cl7: 110.8
C5-C6-C8: 113.0
Cl7-C6-C8: 106.2
C6-C8-F9: 108.6

C=C(C)CC[C@H](Cl)COC:

bond: length (Å)
C1=C2: 1.335
C2-C3: 1.501
C2-C4: 1.504
C4-C5: 1.530
C5-C6: 1.514
C6-Cl7: 1.796
C6-C8: 1.514
C8-O9: 1.409
O9-C10: 1.410

angle: value (degrees)
C1-C2-C3: 121.9
C1-C2-C4: 121.4
C3-C2-C4: 116.7
C2-C4-C5: 113.1
C4-C5-C6: 113.6
C5-C6-Cl7: 110.4
C5-C6-C8: 113.0
Cl7-C6-C8: 107.2
C6-C8-O9: 107.4
C8-O9-C10: 111.5

C=C(C)CC[C@H](Cl)OC:

bond: length (Å)
C1=C2: 1.335
C2-C3: 1.500
C2-C4: 1.505
C4-C5: 1.533
C5-C6: 1.509
C6-Cl7: 1.826
C6-O8: 1.373
O8-C9: 1.418

angle: value (degrees)
C1-C2-C3: 121.9
C1-C2-C4: 121.4
C3-C2-C4: 116.8
C2-C4-C5: 113.2
C4-C5-C6: 111.4
C5-C6-Cl7: 109.0
C5-C6-O8: 109.3
Cl7-C6-O8: 111.0
C6-O8-C9: 113.7

C=C(C)CC[C@H](Cl)SC:

bond: length (Å)
C1=C2: 1.335
C2-C3: 1.501
C2-C4: 1.504
C4-C5: 1.531
C5-C6: 1.518
C6-Cl7: 1.807
C6-S8: 1.789
S8-C9: 1.798

angle: value (degrees)
C1-C2-C3: 122.0
C1-C2-C4: 121.2
C3-C2-C4: 116.8
C2-C4-C5: 113.2
C4-C5-C6: 113.1
C5-C6-Cl7: 110.0
C5-C6-S8: 109.6
Cl7-C6-S8: 111.9
C6-S8-C9: 99.7

C=C(C)CC[C@H](Cl)[Si](C)(C)C:

bond: length (Å)
C1=C2: 1.335
C2-C3: 1.501
C2-C4: 1.503
C4-C5: 1.533
C5-C6: 1.521
C6-Cl7: 1.812
C6-Si8: 1.892
Si8-C9: 1.862
Si8-C10: 1.871
Si8-C11: 1.864

angle: value (degrees)
C1-C2-C3: 121.9
C1-C2-C4: 121.3
C3-C2-C4: 116.8
C2-C4-C5: 113.0
C4-C5-C6: 114.0
C5-C6-Cl7: 109.7
C5-C6-Si8: 114.9
Cl7-C6-Si8: 108.0
C6-Si8-C9: 108.9
C6-Si8-C10: 107.2
C6-Si8-C11: 109.2
C9-Si8-C10: 110.0
C9-Si8-C11: 111.1
C10-Si8-C11: 110.5